Proton affinities of COC1CCCCC1=O (computed, gas phase, 298.15 K, ±0.5 kcal/mol)

| ion formed | atom | proton affinity (kcal/mol) |
| --- | --- | --- |
| COC1CCCCC1=[OH+] | O | 208.4 |
| C[OH+]C1CCCCC1=O | O | 204.7 |